Tautomers, computed (isolated molecules, 298.15 K, machine-learned potential, ±0.02 eV)

tautomer A: tautomer B; ΔH (A to B) (eV); ΔG (A to B) (eV)
- CN(C)C1C(=O)NC1CF: CN(C)C1C(O)=NC1CF; 0.648; 0.667
- CN(C)C1C(=O)NC1CF: CN(C)C1=C(O)NC1CF; 1.261; 1.250
- CN(C)C1C(=O)NC1c1ccc(Cl)cc1: CN(C)C1C(O)=NC1c1ccc(Cl)cc1; 0.689; 0.684
- CN(C)C1C(=O)NC1c1ccc(Cl)cc1: CN(C)C1=C(O)NC1c1ccc(Cl)cc1; 1.292; 1.269
- CN(C)C1NC(=O)C1Cl: CN(C)C1N=C(O)C1Cl; 0.626; 0.638
- CN(C)C1NC(=O)C1Cl: CN(C)C1NC(O)=C1Cl; 1.220; 1.220
- CN(C)C1NC(=O)C1OC(F)(F)F: CN(C)C1N=C(O)C1OC(F)(F)F; 0.627; 0.637
- CN(C)C1NC(=O)C1OC(F)(F)F: CN(C)C1NC(O)=C1OC(F)(F)F; 1.305; 1.304
- COC(=O)C1C(=O)NC1C#N: COC(O)=C1C(=O)NC1C#N; 0.887; 0.901
- COC(=O)C1C(=O)NC1C#N: COC(=O)C1=C(O)NC1C#N; 0.883; 0.895
- COC(=O)C1C(=O)NC1C#N: COC(=O)C1C(O)=NC1C#N; 0.664; 0.679
- COC(=O)C1C(=O)NC1C#N: COC(O)=C1C(O)=NC1C#N; 1.682; 1.675
- COC(=O)C1CC(=O)N1: COC(O)=C1CC(O)=N1; 1.876; 1.872
- COC(=O)C1CC(=O)N1: COC(O)=C1C=C(O)N1; 2.656; 2.639
- COC(=O)C1CC(=O)N1: COC(O)=C1CC(=O)N1; 1.277; 1.257
- COC(=O)C1CC(=O)N1: COC(=O)C1CC(O)=N1; 0.682; 0.697
- COC(=O)C1CNC1=O: COC(O)=C1CN=C1O; 1.794; 1.786
- COC(=O)C1CNC1=O: COC(=O)C1=C(O)NC1; 0.921; 0.938
- COC(=O)C1CNC1=O: COC(=O)C1CN=C1O; 0.729; 0.744
- COC(=O)C1CNC1=O: COC(O)=C1CNC1=O; 0.926; 0.934
- COC(=O)C1NC(=O)C1C=O: COC(=O)C1N=C(O)C1=CO; 0.876; 0.925
- COC(=O)C1NC(=O)C1C=O: COC(=O)C1NC(O)=C1C=O; 0.799; 0.819
- COC(=O)C1NC(=O)C1C=O: COC(O)=C1N=C(O)C1C=O; 1.891; 1.926
- COC(=O)C1NC(=O)C1C=O: COC(O)=C1NC(O)=C1C=O; 2.012; 2.039
- COC1CC(=O)N1: COC1CC(O)=N1; 0.661; 0.673
- COC1CC(=O)N1: COC1C=C(O)N1; 1.399; 1.407
- COCC1C(=O)NC1OC(C)=O: C=C(O)OC1NC(=O)C1COC; 1.159; 1.183
- COCC1C(=O)NC1OC(C)=O: COCC1C(O)=NC1OC(C)=O; 0.798; 0.801
- COCC1C(=O)NC1OC(C)=O: C=C(O)OC1NC(O)=C1COC; 2.519; 2.570
- COCC1C(=O)NC1OC(C)=O: C=C(O)OC1N=C(O)C1COC; 1.878; 1.905
- COCC1C(=O)NC1Oc1ccccc1: COCC1=C(O)NC1Oc1ccccc1; 1.325; 1.326
- COCC1C(=O)NC1Oc1ccccc1: COCC1C(O)=NC1Oc1ccccc1; 0.734; 0.739
- COCC1C(=O)NC1c1ccccc1: COCC1C(O)=NC1c1ccccc1; 0.690; 0.709
- COCC1C(=O)NC1c1ccccc1: COCC1=C(O)NC1c1ccccc1; 1.311; 1.307